## Heats of reaction (computed, gas phase, 298.15 K, machine-learned potential, ±4 kJ/mol)

reaction,type,ΔH (kJ/mol),Gibbs energy of reaction (kJ/mol)
CC(=O)Oc1ccc2ccc(C(C)O)cc2n1 → C=Cc1ccc2ccc(OC(C)=O)nc2c1 + water (O),reverse of the addition of water to the C=C bond,40.7,-6.7